# Calculated reaction thermochemistry (gas phase, 298.15 K, ±0.019 eV)

reaction: type, ΔH (eV), ΔG (eV)
CC(=O)[SiH3] + water (O) ⇌ CC(O)(O)[SiH3]: hydration of the carbonyl group, -0.263, 0.269
CC(=O)[SiH3] + hydrogen cyanide (C#N) ⇌ CC(O)([SiH3])C#N: addition of hydrogen cyanide to the carbonyl group, -0.625, -0.115
CC(=O)[SiH3] + hydrogen ([H][H]) ⇌ CC(O)[SiH3]: hydrogenation of the C=O bond, -0.744, -0.337
CC(=O)[SiH3] + chlorine (ClCl) ⇌ O=C([SiH3])CCl + hydrogen chloride (Cl): chlorination of a saturated carbon, -1.128, -1.093
CC(=O)[SiH3] + methylamine (CN) ⇌ CN=C(C)[SiH3] + water (O): imine formation with methylamine, -0.181, -0.134
CC(=O)[SiH3] + hydroxylamine (NO) ⇌ CC([SiH3])=NO + water (O): oxime formation, -0.760, -0.665
CC(=O)[SiH3] + methanol (CO) ⇌ COC(C)(O)[SiH3]: addition of methanol to the carbonyl group, -0.421, 0.175